Calculated positions (Å) and forces (kcal/mol/Å, ±0.2), a distorted molecule. Atoms in the order of the SMILES, hydrogens last

**CN(C)[C@H]1C[C@@H]1c1ccc(Cl)cc1**

Energy above the relaxed shape: 194.8 kcal/mol

{"atoms": ["C", "N", "C", "C", "C", "C", "C", "C", "C", "C", "Cl", "C", "C", "H", "H", "H", "H", "H", "H", "H", "H", "H", "H", "H", "H", "H", "H"],
 "positions": [[3.568, -0.153, -0.842], [2.077, -0.594, -1.132], [2.092, -2.136, -0.929], [1.151, 0.168, -0.223], [0.723, 1.56, -0.827], [-0.299, 0.276, -0.878], [-1.247, 0.42, 0.179], [-2.199, 1.431, 0.105], [-3.322, 1.424, 1.18], [-3.304, 0.149, 1.782], [-4.838, 0.273, 2.907], [-2.683, -0.777, 2.053], [-1.453, -0.7, 0.949], [4.234, -0.682, -1.595], [3.454, 0.814, -1.284], [3.796, -0.242, 0.164], [2.132, -2.281, 0.144], [2.621, -2.379, -1.605], [1.015, -2.303, -1.131], [1.252, 0.0, 1.02], [0.546, 2.462, -0.048], [1.218, 1.891, -1.793], [-0.312, -0.182, -1.836], [-2.03, 2.36, -0.421], [-3.949, 2.149, 1.137], [-2.93, -1.725, 2.495], [-0.747, -1.472, 1.176]],
 "forces": [[-65.7, -15.8, -102.1], [45.5, -5.0, 43.5], [-238.6, 164.7, 191.3], [4.3, -9.4, -12.5], [4.7, -8.3, 23.7], [134.7, 70.3, 38.5], [-59.2, -52.6, -16.5], [-85.0, 33.9, 109.0], [218.2, -129.9, -126.3], [-317.1, 370.3, 1.2], [-8.9, -7.3, 2.4], [308.1, -313.9, -40.8], [-53.1, -7.2, 96.1], [-16.4, 3.9, 32.5], [19.0, 27.5, 15.5], [18.1, -0.4, 42.1], [29.4, -20.8, -0.1], [170.5, -100.7, -183.3], [13.1, -19.1, -6.5], [-7.5, 12.9, -79.4], [2.0, -55.7, -44.7], [-14.7, -15.7, 32.8], [-17.8, -9.3, -9.4], [0.0, -5.2, -9.8], [-100.1, 92.9, 11.1], [5.3, 6.1, 9.7], [11.2, -6.4, -17.9]]}

Bond to hydrogen, length, relaxed length, force on H away from its neighbour:
C1–H14 1.136 1.089 -33.0
C1–H15 1.069 1.088 16.4
C1–H16 1.035 1.100 44.9
C3–H17 1.083 1.101 3.8
C3–H18 0.892 1.088 267.4
C3–H19 1.108 1.089 -8.7
C4–H20 1.258 1.092 -80.8
C5–H21 1.205 1.080 -70.9
C5–H22 1.135 1.079 -38.9
C6–H23 1.062 1.083 12.7
C8–H24 1.081 1.083 0.3
C9–H25 0.959 1.080 135.1
C12–H26 1.075 1.080 -2.6
C13–H27 1.070 1.083 8.2